Calculated forces (±0.009 eV/Å), one bond to hydrogen stretched or pressed. Atoms in the order of the SMILES, hydrogens last

molecule            bond    relaxed length (Å)  length (Å)  force on H, away from its neighbour (eV/Å)  energy above the relaxed shape (eV)
C[C@](N)(C#N)C1CC1  C8–H17  1.078               1.294       -4.176                                      0.550
C/C=C/C=N/C(=O)OC   C9–H16  1.087               1.195       -2.659                                      0.159